# Calculated conformers (isolated molecules, atoms numbered as in the SMILES, hydrogens last, machine-learned potential, ±0.1 kcal/mol)

## C#C[C@H]1[C@@H](CO)N(P(C)C)[C@@]2(S(C)(=O)=O)CCNC[C@H]12

conformer: shape | relative energy (kcal/mol)
1: C3-C4-C5-O6 -78°; C4-C5-O6-H26 70°; C4-N7-P8-C9 -19°; N7-C11-S12-C13 95°; N7 on C11 equatorial; S12 on C11 axial; C3 on C20 equatorial | 0.00
2: C3-C4-C5-O6 68°; C4-C5-O6-H26 47°; C4-N7-P8-C9 -22°; N7-C11-S12-C13 94°; N7 on C11 equatorial; S12 on C11 axial; C3 on C20 equatorial | 0.28
3: C3-C4-C5-O6 -80°; C4-C5-O6-H26 71°; C4-N7-P8-C9 -22°; N7-C11-S12-C13 -2°; N7 on C11 equatorial; S12 on C11 axial; C3 on C20 equatorial | 3.38
4: C3-C4-C5-O6 67°; C4-C5-O6-H26 49°; C4-N7-P8-C9 -22°; N7-C11-S12-C13 130° | 4.55
5: C3-C4-C5-O6 -165°; C4-C5-O6-H26 -75°; C4-N7-P8-C9 -154°; N7-C11-S12-C13 33°; N7 on C11 equatorial; S12 on C11 axial; C3 on C20 equatorial | 7.75

## C=CCN(C)C(=O)CCO

1: C1-C2-C3-N4 116°; C2-C3-N4-C5 -75°; C3-N4-C6-O7 5°; N4-C6-C8-C9 178°; C6-C8-C9-O10 62°; hydrogen bond O10-H···O7 2.06 Å | 0.00
2: C1-C2-C3-N4 -9°; C2-C3-N4-C5 -81°; C3-N4-C6-O7 -2°; N4-C6-C8-C9 -180°; C6-C8-C9-O10 62°; hydrogen bond O10-H···O7 2.07 Å | 0.31
3: C1-C2-C3-N4 -128°; C2-C3-N4-C5 -87°; C3-N4-C6-O7 -175°; N4-C6-C8-C9 -176°; C6-C8-C9-O10 -63°; hydrogen bond O10-H···O7 2.06 Å | 0.57
4: C1-C2-C3-N4 110°; C2-C3-N4-C5 76°; C3-N4-C6-O7 -6°; N4-C6-C8-C9 -180°; C6-C8-C9-O10 -62°; hydrogen bond O10-H···O7 2.06 Å | 1.19